Computed reaction energies (gas phase, 298.15 K, machine-learned potential, ±3 kJ/mol)

reaction: type; ΔH (kJ/mol); ΔG (kJ/mol)
CSc1csc(Cl)c1CN + hydrogen chloride (Cl) -> CSc1cscc1CN + chlorine (ClCl): reverse of the chlorination of the aromatic ring; 109.4; 106.9
CSc1c(CN)csc1Cl + hydrogen chloride (Cl) -> CSc1cscc1CN + chlorine (ClCl): reverse of the chlorination of the aromatic ring; 106.9; 105.0
methylamine (CN) + CSc1cscc1C -> CSc1cscc1CN + methane (C): reverse of the exchange of groups with methane; -19.1; -9.3
CSc1csc([N+](=O)[O-])c1CN + water (O) -> CSc1cscc1CN + nitric acid (O[N+](=O)[O-]): reverse of the nitration of the aromatic ring with nitric acid; 112.7; 104.2
CSc1cscc1C=O + hydrogen ([H][H]) -> CSc1cscc1CO: reverse of the loss of hydrogen from the alcohol; -69.4; -34.4
CSc1csc(Cl)c1CO + hydrogen chloride (Cl) -> CSc1cscc1CO + chlorine (ClCl): reverse of the chlorination of the aromatic ring; 108.1; 106.9
methanol (CO) + CSc1cscc1C -> CSc1cscc1CO + methane (C): reverse of the exchange of groups with methane; -22.0; -11.4
CSc1cscc1C(O)Cl + hydrogen chloride (Cl) -> CSc1cscc1CO + chlorine (ClCl): reverse of the chlorination of a saturated carbon; 142.2; 137.3
CSc1csc(Cl)c1Cl + hydrogen chloride (Cl) -> CSc1cscc1Cl + chlorine (ClCl): reverse of the chlorination of the aromatic ring; 103.0; 101.3
CSc1c(Cl)csc1Cl + hydrogen chloride (Cl) -> CSc1cscc1Cl + chlorine (ClCl): reverse of the chlorination of the aromatic ring; 103.1; 101.8
ClCSc1cscc1Cl + hydrogen chloride (Cl) -> CSc1cscc1Cl + chlorine (ClCl): reverse of the chlorination of a saturated carbon; 113.9; 110.4
CSc1c(Cl)csc1[N+](=O)[O-] + water (O) -> CSc1cscc1Cl + nitric acid (O[N+](=O)[O-]): reverse of the nitration of the aromatic ring with nitric acid; 92.3; 86.1
CSc1csc(Cl)c1F + hydrogen chloride (Cl) -> CSc1cscc1F + chlorine (ClCl): reverse of the chlorination of the aromatic ring; 99.0; 97.6
CSc1csc([N+](=O)[O-])c1F + water (O) -> CSc1cscc1F + nitric acid (O[N+](=O)[O-]): reverse of the nitration of the aromatic ring with nitric acid; 92.4; 87.2
CS(=O)c1cscc1F + water (O) -> CSc1cscc1F + hydrogen peroxide (OO): reverse of the oxidation of the sulfur atom with hydrogen peroxide; 209.0; 202.0
CSc1c(F)csc1Cl + hydrogen chloride (Cl) -> CSc1cscc1F + chlorine (ClCl): reverse of the chlorination of the aromatic ring; 103.3; 101.5
CSc1csc([N+](=O)[O-])c1N + water (O) -> CSc1cscc1N + nitric acid (O[N+](=O)[O-]): reverse of the nitration of the aromatic ring with nitric acid; 136.9; 130.0
CSc1c(N)csc1Cl + hydrogen chloride (Cl) -> CSc1cscc1N + chlorine (ClCl): reverse of the chlorination of the aromatic ring; 105.7; 104.5
CS(=O)c1cscc1N + water (O) -> CSc1cscc1N + hydrogen peroxide (OO): reverse of the oxidation of the sulfur atom with hydrogen peroxide; 215.3; 206.7
Nc1cscc1SCCl + hydrogen chloride (Cl) -> CSc1cscc1N + chlorine (ClCl): reverse of the chlorination of a saturated carbon; 113.7; 110.8
CSc1csc(Cl)c1O + hydrogen chloride (Cl) -> CSc1cscc1O + chlorine (ClCl): reverse of the chlorination of the aromatic ring; 102.2; 100.8
Oc1cscc1SCCl + hydrogen chloride (Cl) -> CSc1cscc1O + chlorine (ClCl): reverse of the chlorination of a saturated carbon; 112.3; 108.7
CSc1csc([N+](=O)[O-])c1O + water (O) -> CSc1cscc1O + nitric acid (O[N+](=O)[O-]): reverse of the nitration of the aromatic ring with nitric acid; 125.7; 117.5
CS(=O)c1cscc1O + water (O) -> CSc1cscc1O + hydrogen peroxide (OO): reverse of the oxidation of the sulfur atom with hydrogen peroxide; 219.3; 210.1
Cc1ccsc1[N+](=O)[O-] + water (O) -> Cc1ccsc1 + nitric acid (O[N+](=O)[O-]): reverse of the nitration of the aromatic ring with nitric acid; 113.3; 106.4
Cc1csc(Cl)c1 + hydrogen chloride (Cl) -> Cc1ccsc1 + chlorine (ClCl): reverse of the chlorination of the aromatic ring; 106.7; 104.9
Cc1ccsc1Cl + hydrogen chloride (Cl) -> Cc1ccsc1 + chlorine (ClCl): reverse of the chlorination of the aromatic ring; 108.5; 108.2
Cc1cscc1[N+](=O)[O-] + water (O) -> Cc1ccsc1 + nitric acid (O[N+](=O)[O-]): reverse of the nitration of the aromatic ring with nitric acid; 120.7; 113.3
Cc1csc([N+](=O)[O-])c1C(=O)O + water (O) -> Cc1cscc1C(=O)O + nitric acid (O[N+](=O)[O-]): reverse of the nitration of the aromatic ring with nitric acid; 80.6; 76.0
Cc1c(C(=O)O)csc1[N+](=O)[O-] + water (O) -> Cc1cscc1C(=O)O + nitric acid (O[N+](=O)[O-]): reverse of the nitration of the aromatic ring with nitric acid; 101.2; 96.9
Cc1c(C(=O)O)csc1Cl + hydrogen chloride (Cl) -> Cc1cscc1C(=O)O + chlorine (ClCl): reverse of the chlorination of the aromatic ring; 106.9; 105.4
Cc1csc(Cl)c1C(=O)O + hydrogen chloride (Cl) -> Cc1cscc1C(=O)O + chlorine (ClCl): reverse of the chlorination of the aromatic ring; 91.8; 88.8